Tautomeric equilibria (computed, isolated molecules, 298.15 K, from a machine-learned potential, ±0.02 eV):

tautomer A	tautomer B	ΔH (A to B) (eV)	ΔG (A to B) (eV)	B at equilibrium (%)
Oc1cc(-c2ccc(F)cc2)ccn1	O=c1cc(-c2ccc(F)cc2)cc[nH]1	0.037	0.031	23
N=C1C=CC(=C[OH+][O-])C=C1	Nc1ccc(C=[O+][O-])cc1	-2.156	-2.123	>99
CC=C1NC=CC=C1Cl	CCc1ncccc1Cl	-0.901	-0.883	>99
C=C(O)C(=N)C(O)NCF	CC(=O)C(N)C(=O)NCF	-1.316	-1.368	>99
C=C(O)C(N)C(=O)NCF	CC(=O)C(N)C(=O)NCF	-0.536	-0.582	>99
CC(=O)C(N)=C(O)NCF	CC(=O)C(N)C(=O)NCF	-0.239	-0.277	>99
C=C(O)C(N)=C(O)NCF	CC(=O)C(N)C(=O)NCF	-1.321	-1.361	>99
CC(O)=NCC(=O)OO[N+](=O)[O-]	CC(=O)NCC(=O)OO[N+](=O)[O-]	-0.542	-0.574	>99
CC(O)=NC=C(O)OO[N+](=O)[O-]	CC(=O)NCC(=O)OO[N+](=O)[O-]	-1.294	-1.311	>99
C=C(O)OCN=C=S	CC(=O)OCN=C=S	-1.126	-1.154	>99